## Bond dissociation enthalpy by substituent, computed (isolated molecules, 298.15 K, ±2 kJ/mol)

substituent: molecule, product, bond dissociation enthalpy (kJ/mol)
- dimethylamino: CN(C)c1cccc(NC(=O)CC2CC2)c1, CN(C)c1c[c]cc(NC(=O)CC2CC2)c1 + [H], 470
- aminomethyl: NCc1cccc(NC(=O)CC2CC2)c1, NCc1c[c]cc(NC(=O)CC2CC2)c1 + [H], 470
- tert-butyl: CC(C)(C)c1cccc(NC(=O)CC2CC2)c1, CC(C)(C)c1c[c]cc(NC(=O)CC2CC2)c1 + [H], 470
- H: O=C(CC1CC1)Nc1ccccc1, O=C(CC1CC1)Nc1c[c]ccc1 + [H], 471
- cyclopropyl: O=C(CC1CC1)Nc1cccc(C2CC2)c1, O=C(CC1CC1)Nc1c[c]cc(C2CC2)c1 + [H], 471
- hydroxymethyl: O=C(CC1CC1)Nc1cccc(CO)c1, O=C(CC1CC1)Nc1c[c]cc(CO)c1 + [H], 471
- amino: Nc1cccc(NC(=O)CC2CC2)c1, Nc1c[c]cc(NC(=O)CC2CC2)c1 + [H], 471
- bromo: O=C(CC1CC1)Nc1cccc(Br)c1, O=C(CC1CC1)Nc1c[c]cc(Br)c1 + [H], 471
- acetamido: CC(=O)Nc1cccc(NC(=O)CC2CC2)c1, CC(=O)Nc1c[c]cc(NC(=O)CC2CC2)c1 + [H], 472
- acetyl: CC(=O)c1cccc(NC(=O)CC2CC2)c1, CC(=O)c1c[c]cc(NC(=O)CC2CC2)c1 + [H], 472
- ethynyl: C#Cc1cccc(NC(=O)CC2CC2)c1, C#Cc1c[c]cc(NC(=O)CC2CC2)c1 + [H], 472
- mercapto: O=C(CC1CC1)Nc1cccc(S)c1, O=C(CC1CC1)Nc1c[c]cc(S)c1 + [H], 472
- hydroxy: O=C(CC1CC1)Nc1cccc(O)c1, O=C(CC1CC1)Nc1c[c]cc(O)c1 + [H], 472
- carbamoyl: NC(=O)c1cccc(NC(=O)CC2CC2)c1, NC(=O)c1c[c]cc(NC(=O)CC2CC2)c1 + [H], 472
- formyl: O=Cc1cccc(NC(=O)CC2CC2)c1, O=Cc1c[c]cc(NC(=O)CC2CC2)c1 + [H], 472
- methylsulfonyl: CS(=O)(=O)c1cccc(NC(=O)CC2CC2)c1, CS(=O)(=O)c1c[c]cc(NC(=O)CC2CC2)c1 + [H], 473
- acetoxy: CC(=O)Oc1cccc(NC(=O)CC2CC2)c1, CC(=O)Oc1c[c]cc(NC(=O)CC2CC2)c1 + [H], 473
- carboxy: O=C(CC1CC1)Nc1cccc(C(=O)O)c1, O=C(CC1CC1)Nc1c[c]cc(C(=O)O)c1 + [H], 473
- trifluoromethyl: O=C(CC1CC1)Nc1cccc(C(F)(F)F)c1, O=C(CC1CC1)Nc1c[c]cc(C(F)(F)F)c1 + [H], 473
- nitro: O=C(CC1CC1)Nc1cccc([N+](=O)[O-])c1, O=C(CC1CC1)Nc1c[c]cc([N+](=O)[O-])c1 + [H], 474

- ethynyl: C#CC(N)C(=O)NCBr, C#CC(N)C([NH])=O + [CH2]Br, 408
- H: NCC(=O)NCBr, [NH]C(=O)CN + [CH2]Br, 409
- tert-butyl: CC(C)(C)C(N)C(=O)NCBr, CC(C)(C)C(N)C([NH])=O + [CH2]Br, 410
- phenyl: NC(C(=O)NCBr)c1ccccc1, [NH]C(=O)C(N)c1ccccc1 + [CH2]Br, 410
- trifluoromethyl: NC(C(=O)NCBr)C(F)(F)F, [NH]C(=O)C(N)C(F)(F)F + [CH2]Br, 410
- carbamoyl: NC(=O)C(N)C(=O)NCBr, [NH]C(=O)C(N)C(N)=O + [CH2]Br, 410
- carboxy: NC(C(=O)O)C(=O)NCBr, [NH]C(=O)C(N)C(=O)O + [CH2]Br, 411
- nitro: NC(C(=O)NCBr)[N+](=O)[O-], [NH]C(=O)C(N)[N+](=O)[O-] + [CH2]Br, 411
- methyl: CC(N)C(=O)NCBr, CC(N)C([NH])=O + [CH2]Br, 412
- isopropyl: CC(C)C(N)C(=O)NCBr, CC(C)C(N)C([NH])=O + [CH2]Br, 412
- cyclobutyl: NC(C(=O)NCBr)C1CCC1, [NH]C(=O)C(N)C1CCC1 + [CH2]Br, 414
- methoxycarbonyl: COC(=O)C(N)C(=O)NCBr, COC(=O)C(N)C([NH])=O + [CH2]Br, 415
- 4-fluorophenyl: NC(C(=O)NCBr)c1ccc(F)cc1, [NH]C(=O)C(N)c1ccc(F)cc1 + [CH2]Br, 415
- benzyl: NC(Cc1ccccc1)C(=O)NCBr, [NH]C(=O)C(N)Cc1ccccc1 + [CH2]Br, 416
- aminomethyl: NCC(N)C(=O)NCBr, [NH]C(=O)C(N)CN + [CH2]Br, 416
- hydroxymethyl: NC(CO)C(=O)NCBr, [NH]C(=O)C(N)CO + [CH2]Br, 416
- acetoxy: CC(=O)OC(N)C(=O)NCBr, CC(=O)OC(N)C([NH])=O + [CH2]Br, 416
- amino: NC(N)C(=O)NCBr, [NH]C(=O)C(N)N + [CH2]Br, 416
- dimethylamino: CN(C)C(N)C(=O)NCBr, CN(C)C(N)C([NH])=O + [CH2]Br, 417
- formyl: NC(C=O)C(=O)NCBr, [NH]C(=O)C(N)C=O + [CH2]Br, 423

- H: COC(=O)C(O)C(C)=O, COC(=O)[CH]C(C)=O + [OH], 365
- methyl: CCOC(=O)C(O)C(C)=O, CCOC(=O)[CH]C(C)=O + [OH], 365
- isopropyl: CC(=O)C(O)C(=O)OCC(C)C, CC(=O)[CH]C(=O)OCC(C)C + [OH], 366
- vinyl: C=CCOC(=O)C(O)C(C)=O, C=CCOC(=O)[CH]C(C)=O + [OH], 366
- ethynyl: C#CCOC(=O)C(O)C(C)=O, C#CCOC(=O)[CH]C(C)=O + [OH], 366
- cyclopropyl: CC(=O)C(O)C(=O)OCC1CC1, CC(=O)[CH]C(=O)OCC1CC1 + [OH], 366
- amino: CC(=O)C(O)C(=O)OCN, CC(=O)[CH]C(=O)OCN + [OH], 366
- mercapto: CC(=O)C(O)C(=O)OCS, CC(=O)[CH]C(=O)OCS + [OH], 367
- tert-butyl: CC(=O)C(O)C(=O)OCC(C)(C)C, CC(=O)[CH]C(=O)OCC(C)(C)C + [OH], 367
- chloro: CC(=O)C(O)C(=O)OCCl, CC(=O)[CH]C(=O)OCCl + [OH], 367
- cyano: CC(=O)C(O)C(=O)OCC#N, CC(=O)[CH]C(=O)OCC#N + [OH], 368
- methoxy: COCOC(=O)C(O)C(C)=O, COCOC(=O)[CH]C(C)=O + [OH], 368
- phenyl: CC(=O)C(O)C(=O)OCc1ccccc1, CC(=O)[CH]C(=O)OCc1ccccc1 + [OH], 370
- nitro: CC(=O)C(O)C(=O)OC[N+](=O)[O-], CC(=O)[CH]C(=O)OC[N+](=O)[O-] + [OH], 371
- methylthio: CSCOC(=O)C(O)C(C)=O, CSCOC(=O)[CH]C(C)=O + [OH], 371
- aminomethyl: CC(=O)C(O)C(=O)OCCN, CC(=O)[CH]C(=O)OCCN + [OH], 371
- acetyl: CC(=O)COC(=O)C(O)C(C)=O, CC(=O)[CH]C(=O)OCC(C)=O + [OH], 372
- carbamoyl: CC(=O)C(O)C(=O)OCC(N)=O, CC(=O)[CH]C(=O)OCC(N)=O + [OH], 375
- methylsulfonyl: CC(=O)C(O)C(=O)OCS(C)(=O)=O, CC(=O)[CH]C(=O)OCS(C)(=O)=O + [OH], 376
- acetamido: CC(=O)NCOC(=O)C(O)C(C)=O, CC(=O)[CH]C(=O)OCNC(C)=O + [OH], 379